**Reaction thermochemistry, computed (isolated molecules, 298.15 K, ±4 kJ/mol)**

| reaction | type | ΔH (kJ/mol) |
| --- | --- | --- |
| CC(=O)Nc1cccc(OC[N+](=O)[O-])c1 + C (methane) = CC (ethane) + O=CNc1cccc(OC[N+](=O)[O-])c1 | exchange of groups with methane | 43.5 |
| CC(=O)Nc1cccc(OC[N+](=O)[O-])c1 + ClCl (chlorine) = CC(=O)Nc1cc(OC[N+](=O)[O-])ccc1Cl + Cl (hydrogen chloride) | chlorination of the aromatic ring | -124.5 |
| CC(=O)Nc1cccc(OC[N+](=O)[O-])c1 + ClCl (chlorine) = CC(=O)Nc1ccc(Cl)c(OC[N+](=O)[O-])c1 + Cl (hydrogen chloride) | chlorination of the aromatic ring | -112.3 |
| CC(=O)Nc1cccc(OC[N+](=O)[O-])c1 + O (water) = CC(=O)O (acetic acid) + Nc1cccc(OC[N+](=O)[O-])c1 | hydrolysis of the C(=O)-N bond | 5.9 |
| CC(=O)Nc1cccc(OCc2ccccc2)c1 + ClCl (chlorine) = CC(=O)Nc1cc(OCc2ccccc2)ccc1Cl + Cl (hydrogen chloride) | chlorination of the aromatic ring | -126.7 |
| CC(=O)Nc1cccc(OCc2ccccc2)c1 + ClCl (chlorine) = CC(=O)Nc1cc(Cl)cc(OCc2ccccc2)c1 + Cl (hydrogen chloride) | chlorination of the aromatic ring | -122.7 |
| CC(=O)Nc1cccc(OCc2ccccc2)c1 + C (methane) = COc1cccc(NC(C)=O)c1 + Cc1ccccc1 (toluene) | exchange of groups with methane | 19.8 |
| CC(=O)Nc1cccc(OCc2ccccc2)c1 + O[N+](=O)[O-] (nitric acid) = CC(=O)Nc1cccc(OCc2ccccc2)c1[N+](=O)[O-] + O (water) | nitration of the aromatic ring with nitric acid | -105.4 |
| CC(=O)OCOc1cccc(-c2ccccc2)c1 + C (methane) = CC (ethane) + O=COCOc1cccc(-c2ccccc2)c1 | exchange of groups with methane | 44.0 |
| CC(=O)OCOc1cccc(-c2ccccc2)c1 + O (water) = CC(=O)O (acetic acid) + OCOc1cccc(-c2ccccc2)c1 | hydrolysis of the C(=O)-O bond | 3.0 |
| CC(=O)OCOc1cccc(-c2ccccc2)c1 + ClCl (chlorine) = CC(=O)OC(Cl)Oc1cccc(-c2ccccc2)c1 + Cl (hydrogen chloride) | chlorination of a saturated carbon | -120.7 |
| CC(=O)OCOc1cccc(-c2ccccc2)c1 + ClCl (chlorine) = O=C(CCl)OCOc1cccc(-c2ccccc2)c1 + Cl (hydrogen chloride) | chlorination of a saturated carbon | -94.6 |